Bond dissociation enthalpy by substituent (calculated, gas phase, 298.15 K, ±2 kJ/mol)

substituent	molecule	product	bond dissociation enthalpy (kJ/mol)
vinyl	C=CC(CC)NC(=O)c1ccccc1	C=C[CH]CC + [NH]C(=O)c1ccccc1	337.7
phenyl	CCC(NC(=O)c1ccccc1)c1ccccc1	CC[CH]c1ccccc1 + [NH]C(=O)c1ccccc1	348.4
carboxy	CCC(NC(=O)c1ccccc1)C(=O)O	CC[CH]C(=O)O + [NH]C(=O)c1ccccc1	375.0
methoxycarbonyl	CCC(NC(=O)c1ccccc1)C(=O)OC	CC[CH]C(=O)OC + [NH]C(=O)c1ccccc1	377.4
carbamoyl	CCC(NC(=O)c1ccccc1)C(N)=O	CC[CH]C(N)=O + [NH]C(=O)c1ccccc1	385.1
acetamido	CCC(NC(C)=O)NC(=O)c1ccccc1	CC[CH]NC(C)=O + [NH]C(=O)c1ccccc1	387.4
cyclopropyl	CCC(NC(=O)c1ccccc1)C1CC1	CC[CH]C1CC1 + [NH]C(=O)c1ccccc1	391.0
chloro	CCC(Cl)NC(=O)c1ccccc1	CC[CH]Cl + [NH]C(=O)c1ccccc1	392.5
ethyl	CCC(CC)NC(=O)c1ccccc1	CC[CH]CC + [NH]C(=O)c1ccccc1	395.6
H	CCCNC(=O)c1ccccc1	[CH2]CC + [NH]C(=O)c1ccccc1	396.1
methyl	CCC(C)NC(=O)c1ccccc1	C[CH]CC + [NH]C(=O)c1ccccc1	396.6
isopropyl	CCC(NC(=O)c1ccccc1)C(C)C	CC[CH]C(C)C + [NH]C(=O)c1ccccc1	396.7
bromo	CCC(Br)NC(=O)c1ccccc1	CC[CH]Br + [NH]C(=O)c1ccccc1	396.8
trifluoromethyl	CCC(NC(=O)c1ccccc1)C(F)(F)F	CC[CH]C(F)(F)F + [NH]C(=O)c1ccccc1	397.5
tert-butyl	CCC(NC(=O)c1ccccc1)C(C)(C)C	CC[CH]C(C)(C)C + [NH]C(=O)c1ccccc1	397.9
methoxy	CCC(NC(=O)c1ccccc1)OC	CC[CH]OC + [NH]C(=O)c1ccccc1	401.4
hydroxymethyl	CCC(CO)NC(=O)c1ccccc1	CC[CH]CO + [NH]C(=O)c1ccccc1	405.4
acetoxy	CCC(NC(=O)c1ccccc1)OC(C)=O	CC[CH]OC(C)=O + [NH]C(=O)c1ccccc1	405.7
aminomethyl	CCC(CN)NC(=O)c1ccccc1	CC[CH]CN + [NH]C(=O)c1ccccc1	406.5
fluoro	CCC(F)NC(=O)c1ccccc1	CC[CH]F + [NH]C(=O)c1ccccc1	416.9

substituent	molecule	product	bond dissociation enthalpy (kJ/mol)
H	C#CCC=C=CC	C#CCC=C=[C]C + [H]	365.3
dimethylphosphino	C#CCC=C=CCP(C)C	C#CCC=C=[C]CP(C)C + [H]	366.3
cyclopropyl	C#CCC=C=CCC1CC1	C#CCC=C=[C]CC1CC1 + [H]	368.3
4-methoxyphenyl	C#CCC=C=CCc1ccc(OC)cc1	C#CCC=C=[C]Cc1ccc(OC)cc1 + [H]	370.0
formyl	C#CCC=C=CCC=O	C#CCC=C=[C]CC=O + [H]	372.4
cyanomethyl	C#CCC=C=CCCC#N	C#CCC=C=[C]CCC#N + [H]	377.6

substituent	molecule	product	bond dissociation enthalpy (kJ/mol)
cyano	N#CCNC(=O)C(N)Br	[CH2]C#N + [NH]C(=O)C(N)Br	348.3
4-(trifluoromethyl)phenyl	NC(Br)C(=O)NCc1ccc(C(F)(F)F)cc1	[NH]C(=O)C(N)Br + [CH2]c1ccc(C(F)(F)F)cc1	355.7
phenyl	NC(Br)C(=O)NCc1ccccc1	[NH]C(=O)C(N)Br + [CH2]c1ccccc1	356.7
4-methylphenyl	Cc1ccc(CNC(=O)C(N)Br)cc1	[CH2]c1ccc(C)cc1 + [NH]C(=O)C(N)Br	356.7
formyl	NC(Br)C(=O)NCC=O	[NH]C(=O)C(N)Br + [CH2]C=O	378.6
methylthio	CSCNC(=O)C(N)Br	[CH2]SC + [NH]C(=O)C(N)Br	381.0
amino	NCNC(=O)C(N)Br	[CH2]N + [NH]C(=O)C(N)Br	385.8
acetyl	CC(=O)CNC(=O)C(N)Br	[CH2]C(C)=O + [NH]C(=O)C(N)Br	387.9
acetamido	CC(=O)NCNC(=O)C(N)Br	[CH2]NC(C)=O + [NH]C(=O)C(N)Br	394.5
cyclopropyl	NC(Br)C(=O)NCC1CC1	[NH]C(=O)C(N)Br + [CH2]C1CC1	395.9
chloro	NC(Br)C(=O)NCCl	[NH]C(=O)C(N)Br + [CH2]Cl	396.3
carbamoyl	NC(=O)CNC(=O)C(N)Br	[CH2]C(N)=O + [NH]C(=O)C(N)Br	396.4
methyl	CCNC(=O)C(N)Br	[CH2]C + [NH]C(=O)C(N)Br	407.3
trifluoromethyl	NC(Br)C(=O)NCC(F)(F)F	[NH]C(=O)C(N)Br + [CH2]C(F)(F)F	407.7
methoxy	COCNC(=O)C(N)Br	[CH2]OC + [NH]C(=O)C(N)Br	409.0
hydroxy	NC(Br)C(=O)NCO	[NH]C(=O)C(N)Br + [CH2]O	411.1
tert-butyl	CC(C)(C)CNC(=O)C(N)Br	[CH2]C(C)(C)C + [NH]C(=O)C(N)Br	413.1
aminomethyl	NCCNC(=O)C(N)Br	[CH2]CN + [NH]C(=O)C(N)Br	417.5
benzyl	NC(Br)C(=O)NCCc1ccccc1	[NH]C(=O)C(N)Br + [CH2]Cc1ccccc1	417.9
fluoro	NC(Br)C(=O)NCF	[NH]C(=O)C(N)Br + [CH2]F	419.8